Calculated positions (Å) and forces (eV/Å, ±0.009), distorted molecules. Atoms in the order of the SMILES, hydrogens last

O=Cc1ccc(OC(F)(F)F)s1:

Energy above the relaxed shape: 2.72 eV

atom x y z Fx Fy Fz
O1 3.57 2.01 -0.24 12.88 1.96 7.71
C2 2.60 1.73 -0.61 -10.16 2.44 -12.58
C3 1.42 1.06 -0.52 -1.75 -2.57 2.70
C4 0.26 0.88 -1.21 0.04 0.27 -0.40
C5 -0.65 0.00 -0.56 0.26 0.22 -0.12
C6 -0.12 -0.44 0.61 0.28 -0.17 0.51
O7 -0.63 -1.29 1.56 -0.01 0.05 -0.09
C8 -1.87 -1.81 1.36 -0.08 -0.07 0.02
F9 -2.80 -0.86 1.29 0.00 0.02 -0.01
F10 -1.94 -2.53 0.24 0.01 0.01 -0.01
F11 -2.13 -2.59 2.38 0.00 0.00 0.00
S12 1.45 0.17 0.96 -1.08 -1.00 0.71
H13 2.43 2.41 -1.86 -0.50 -1.21 1.56
H14 0.06 1.36 -2.16 0.08 0.03 0.01
H15 -1.62 -0.27 -0.95 0.02 0.03 -0.03

Bond to hydrogen, length, relaxed length, force on H away from its neighbour:
C2–H13 1.43 1.10 -1.88
C4–H14 1.08 1.08 -0.01
C5–H15 1.08 1.08 -0.01

CC(=O)O[C@H]1C(=O)NC(=O)[C@@H]1C=O:

Energy above the relaxed shape: 0.54 eV

atom x y z Fx Fy Fz
C1 -1.39 0.59 2.89 -0.03 0.03 0.01
C2 -0.58 0.16 1.71 0.01 0.02 -0.05
O3 0.13 -0.81 1.66 0.00 -0.04 0.03
O4 -0.73 1.00 0.67 -0.04 -0.04 0.02
C5 0.09 0.73 -0.45 0.24 -0.20 -0.11
C6 1.57 0.62 -0.08 -0.09 -0.49 -0.38
O7 2.18 1.35 0.65 0.05 0.09 0.09
N8 2.09 -0.44 -0.79 0.06 -0.98 -0.67
C9 1.17 -1.31 -1.47 -2.23 10.16 6.29
O10 1.36 -2.23 -2.04 1.91 -8.16 -4.98
C11 -0.21 -0.56 -1.21 0.10 -0.58 -0.53
C12 -0.89 -0.36 -2.55 0.03 0.00 0.29
O13 -1.27 0.71 -2.94 -0.03 0.06 -0.12
H14 -2.37 0.93 2.57 0.01 0.00 0.00
H15 -1.47 -0.22 3.60 0.01 0.00 0.01
H16 -0.88 1.44 3.36 0.00 -0.01 0.00
H17 -0.04 1.58 -1.11 -0.01 -0.01 0.00
H18 3.06 -0.72 -0.73 0.06 0.18 0.13
H19 -0.81 -1.26 -0.62 -0.03 -0.01 0.01
H20 -1.01 -1.28 -3.15 -0.02 0.00 -0.04

Bond to hydrogen, length, relaxed length, force on H away from its neighbour:
C1–H14 1.09 1.09 -0.01
C1–H15 1.08 1.08 0.01
C1–H16 1.10 1.10 -0.01
C5–H17 1.08 1.08 -0.01
N8–H18 1.01 1.01 0.02
C11–H19 1.09 1.09 0.03
C12–H20 1.10 1.10 0.02

CC(C)(C)[C@H]1COC(=O)[C@@H]1[SiH3]:

Energy above the relaxed shape: 6.26 eV

atom x y z Fx Fy Fz
C1 1.50 0.16 1.94 -0.77 -4.80 2.36
C2 0.92 0.03 0.60 5.67 -0.64 -4.88
C3 1.79 -1.38 -0.25 2.27 9.24 -0.66
C4 1.60 1.30 -0.17 -7.91 -0.16 2.72
C5 -0.50 -0.18 0.33 1.29 -0.79 1.28
C6 -1.22 0.88 1.00 -3.38 2.92 -2.30
O7 -1.62 1.82 -0.10 -0.28 1.96 0.95
C8 -1.51 1.37 -1.36 6.30 -14.04 21.92
O9 -1.67 1.76 -2.29 -4.66 10.83 -21.81
C10 -0.87 -0.24 -1.11 -5.22 2.26 2.30
Si11 -2.33 -1.48 -1.26 0.15 2.01 -3.40
H12 0.99 0.87 2.53 0.16 1.10 0.52
H13 2.64 0.11 2.08 -2.05 0.31 -0.52
H14 1.03 -0.86 2.37 1.50 1.71 0.17
H15 1.53 -2.22 0.16 -1.59 -5.08 2.11
H16 2.84 -1.02 0.04 -1.38 -1.20 -0.60
H17 1.66 -1.21 -1.34 -0.04 -0.64 0.87
H18 1.13 2.20 0.36 0.64 -0.86 -0.83
H19 1.21 1.29 -1.13 0.27 0.30 -2.39
H20 2.54 1.30 0.06 5.60 -0.10 0.40
H21 -0.85 -1.03 0.87 0.32 -1.42 0.43
H22 -0.77 1.50 1.75 0.39 -0.14 0.07
H23 -2.22 0.59 1.30 -0.22 -0.47 0.81
H24 -0.18 -0.49 -1.79 2.53 -0.59 -2.24
H25 -2.85 -1.24 -2.79 0.47 -0.54 1.86
H26 -3.47 -1.17 -0.41 -0.15 -0.04 0.55
H27 -1.75 -2.77 -1.15 0.10 -1.13 0.33

Bond to hydrogen, length, relaxed length, force on H away from its neighbour:
C1–H12 1.05 1.08 0.95
C1–H13 1.15 1.10 -2.11
C1–H14 1.20 1.09 -1.98
C3–H15 0.97 1.08 5.72
C3–H16 1.15 1.09 -1.79
C3–H17 1.11 1.10 -0.95
C4–H18 1.15 1.09 -1.32
C4–H19 1.04 1.09 2.11
C4–H20 0.97 1.09 5.53
C5–H21 1.07 1.09 1.24
C6–H22 1.07 1.09 0.13
C6–H23 1.08 1.09 0.55
C10–H24 1.00 1.09 3.41
Si11–H25 1.63 1.46 -1.97
Si11–H26 1.46 1.48 0.43
Si11–H27 1.42 1.48 1.09